# Geometry (computed, gas phase, Å, at the energy minimum)

34
C14H15NO3S
H 0.8380 -1.6385 1.4806
C -1.5792 -2.7346 2.8147
C 1.9598 0.1539 -3.6904
H 1.6719 -1.6193 -2.4937
O 1.9632 2.2498 1.3582
C 0.1659 0.3888 1.5791
H 0.0857 -0.5951 -1.0950
C 0.6471 0.1093 -1.7130
H 2.4153 1.1372 -3.5730
H 2.5217 -0.4036 -4.4362
C 0.0457 -0.9724 1.7916
H 0.5125 2.8048 -2.2538
H 2.7611 -0.4590 -1.7256
C -2.7955 -2.5538 3.4054
S 1.5978 0.9987 0.7619
H -2.7348 1.5658 2.9167
N -3.1118 -1.2118 3.4105
H 1.1921 3.3859 -0.6118
H -0.6649 2.3626 1.7942
H -3.4728 -3.2740 3.8289
C -2.0991 -0.5057 2.8204
C -1.1102 -1.4368 2.4291
H 0.1091 -0.6303 -4.4942
C 1.0057 1.3144 -0.8766
C -1.9703 0.8690 2.6030
O -0.1820 0.5170 -2.7981
H -1.0783 -3.6756 2.6732
H 0.2645 1.1249 -4.7004
C 0.4898 0.2889 -4.0405
C -0.8232 1.3094 1.9763
C 1.8759 -0.5585 -2.3457
C 0.9006 2.5812 -1.2705
O 2.5483 -0.0760 0.6831
H -3.9499 -0.8166 3.7916

Structure: C=C([C@@H]1CCCO1)S(=O)(=O)c1ccc2[nH]ccc2c1

51
C15H29NO3P2S
C 0.0237 -3.9618 0.8094
H -0.0408 0.3903 -2.9966
H -2.1854 -0.9409 1.2971
H -1.4226 2.4329 -3.1405
C 0.1773 0.5388 -1.9307
C 1.0847 -1.5904 -1.7702
H -0.2929 0.7709 2.6092
C -1.8652 -1.9818 1.3002
H 1.8955 1.3832 1.6608
P 0.4829 3.0999 2.6888
H -1.4434 1.8472 3.4333
O 0.2607 2.2743 -0.2660
H -0.0144 -4.2591 1.8577
H 2.7277 2.9326 1.8421
H -0.7871 -4.4608 0.2785
H -1.9093 -2.3339 2.3312
C 1.5331 2.7979 0.0851
H 2.1776 3.2033 4.4358
H 0.9715 -1.8444 -2.8234
O 2.8561 -2.2556 -0.3901
P -0.1124 -2.1300 0.7629
O 2.0464 -3.6976 -1.7926
C -0.7648 1.7563 2.5843
H 2.3239 0.1371 -2.2578
C -2.2520 -0.0184 -1.5608
H -1.3383 1.8577 1.6649
H 0.9777 -4.2947 0.4050
S -2.7009 1.7084 -1.2381
C -0.3017 -1.7391 -1.0723
C -0.8276 -0.2627 -1.0962
H 2.3115 2.3567 -0.5457
H 1.7810 0.0389 -0.5668
C -1.1559 -2.7326 -1.8508
H -2.9776 -0.6099 -1.0031
H -2.5560 -2.5813 0.7062
C 0.0635 2.0317 -1.6430
C 1.4989 -0.1434 -1.6040
H -1.3202 -2.3805 -2.8718
C 1.7872 2.4653 1.5390
C 1.2949 2.5898 4.2579
H -0.6542 -3.6973 -1.9146
H -1.4158 3.5887 -1.8016
H -2.1318 -2.8836 -1.3913
H 0.8083 2.5840 -2.2289
N 2.0899 -2.5841 -1.2808
H 1.5898 1.5389 4.2357
H -0.7482 0.1412 -0.0824
H 1.5395 3.8819 -0.0718
C -1.3157 2.5353 -2.0589
H 0.6057 2.7439 5.0875
H -2.3748 -0.2432 -2.6219

Structure: CP(C)CCO[C@@H]1CSC[C@@H]2[C@@H]1C[C@@H]([N+](=O)[O-])[C@@]2(C)P(C)C

51
C15H29NO3P2S
H -1.2931 -3.0042 -1.7926
C -1.1414 -1.8285 0.0127
H -1.6802 1.4515 0.0407
H 2.3700 2.8313 1.6762
H -3.4268 1.3083 0.1369
C -2.4897 0.7907 0.3475
H 1.0896 -2.6913 -1.5740
O -2.4982 -3.7529 2.2165
H 1.1927 4.4570 0.1771
H 2.4738 2.7192 -2.9248
C -4.0087 -1.5063 0.0294
C 1.9715 0.1651 1.1670
C 0.5592 -0.3973 1.0075
P -2.5037 -0.7286 -0.6858
S 2.9459 -1.4572 -0.8430
N -1.3525 -3.3852 2.0001
H -4.8361 -0.8188 -0.1475
C -1.3467 -3.1636 -0.7163
H 2.5862 3.7355 -0.6350
C 1.5936 3.5252 -0.2284
H 0.8505 -2.1627 2.2359
H 0.6926 2.3686 1.3359
P 0.4485 2.9592 -1.5663
H -0.3013 5.2520 -1.9091
H 4.0394 -0.3161 0.9139
C 1.6120 2.0925 -2.6863
C 1.3191 -2.2037 -0.6286
H -2.3241 -3.5869 -0.4902
H 1.3889 -2.9817 0.1347
H -0.0162 -0.8718 3.0721
C 0.2452 -1.1700 -0.2869
H -0.1076 0.4646 1.0380
H 2.1012 0.4780 2.2133
H -2.0495 -1.4652 1.9919
H -2.4435 0.6039 1.4228
C 3.0776 -0.8189 0.8363
H -3.9399 -1.6988 1.1011
H 1.0923 1.8408 -3.6113
C 0.2942 4.5438 -2.4840
H 1.2699 4.9857 -2.6947
H -0.2182 4.3621 -3.4283
H -4.2419 -2.4400 -0.4776
O -0.3683 -4.1070 2.0604
O 2.1453 1.2921 0.3231
H -0.5978 -3.9020 -0.4389
H 1.9596 1.1753 -2.2145
C 1.6833 2.5056 0.8862
H 0.1652 -0.4807 -1.1313
C 0.1249 -1.3602 2.1081
H 3.0674 -1.6554 1.5372
C -1.1741 -1.9528 1.5730

Structure: CP(C)CCO[C@@H]1CSC[C@@H]2[C@H]1C[C@H]([N+](=O)[O-])[C@@]2(C)P(C)C

15
C6H7NO
H 1.5907 0.9859 2.2121
C 0.3560 -0.3308 0.9160
C 0.8262 0.9974 1.4512
C -1.1042 -0.2125 -1.1829
H 0.7843 -1.0981 -3.5397
O -0.8932 -0.4530 -2.5143
H -2.0884 0.1060 -0.8995
C 0.3960 -0.8460 -2.5695
H 0.8845 1.8131 0.7470
N 1.0091 -0.8718 -1.4377
H -0.6984 0.1218 2.8123
C -0.5378 0.4806 1.8081
H -1.3888 0.9696 1.3593
C 0.0451 -0.4579 -0.5144
H 0.8189 -1.2044 1.3520

Structure: c1nc(C2CC2)co1